# Reaction thermochemistry (computed, isolated molecules, 298.15 K, ±3 kJ/mol)

reaction: type, ΔH (kJ/mol), ΔG (kJ/mol)
NC1CCCC(Cc2ccccc2)N1 + ClCl → NC1CCCC(Cl)(Cc2ccccc2)N1 + Cl: chlorination of a saturated carbon, -133, -128
NC1CCCC(Cc2ccccc2)N1 + C → CC1CCCC(N)N1 + Cc1ccccc1: exchange of groups with methane, 18, 5
NC1CCCC(Cc2ccccc2)N1 + ClCl → NC1CCCC(Cc2ccccc2Cl)N1 + Cl: chlorination of the aromatic ring, -118, -115
NC1CCCC(Cc2ccccc2)N1 + ClCl → NC1CC(Cl)CC(Cc2ccccc2)N1 + Cl: chlorination of a saturated carbon, -127, -124
C=Cc1cc(O)cc(C(=O)OC)c1 + Br → COC(=O)c1cc(O)cc(CCBr)c1: addition of hydrogen bromide to the C=C bond, -63, -19
C=Cc1cc(O)cc(C(=O)OC)c1 + Br → COC(=O)c1cc(O)cc(C(C)Br)c1: addition of hydrogen bromide to the C=C bond, -68, -21
C=Cc1cc(O)cc(C(=O)OC)c1 + C → C=C + COC(=O)c1cc(C)cc(O)c1: exchange of groups with methane, 28, 22
C=Cc1cc(O)cc(C(=O)OC)c1 + C → C=Cc1cc(C)cc(O)c1 + COC=O: exchange of groups with methane, 41, 29
O=c1cc(CCl)[nH]c(=O)[nH]1 + C → CCl + Cc1cc(=O)[nH]c(=O)[nH]1: exchange of groups with methane, 2, -4
O=c1cc(CCl)[nH]c(=O)[nH]1 + ClCl → O=c1cc(C(Cl)Cl)[nH]c(=O)[nH]1 + Cl: chlorination of a saturated carbon, -102, -99
O=c1cc(CCl)[nH]c(=O)[nH]1 + ClCl → O=c1[nH]c(CCl)c(Cl)c(=O)[nH]1 + Cl: chlorination of the aromatic ring, -101, -99
O=c1cc(CCl)[nH]c(=O)[nH]1 + O[N+](=O)[O-] → O=c1[nH]c(CCl)c([N+](=O)[O-])c(=O)[nH]1 + O: nitration of the aromatic ring with nitric acid, -84, -76